Calculated geometry and vibrations of CO[C@@H]1COC(=O)[C@@H]1c1ccccc1, C11H12O3 (isolated molecules, Å, at the energy minimum)

26
C11H12O3
H 0.782 -0.526 -1.983
H 0.498 -2.295 -0.404
C -0.261 1.565 0.463
C -2.592 2.099 0.139
H 3.066 -2.141 0.538
H -0.545 -2.623 1.627
H -3.472 2.658 0.423
H -3.569 1.063 -1.469
H -1.556 -0.210 -2.112
H -1.156 -0.992 1.251
O 0.921 -1.200 1.292
O 3.175 -0.397 -0.532
C -1.396 2.281 0.826
C 2.589 -1.689 -0.325
H -1.344 2.985 1.645
H 0.666 1.715 0.998
H 2.756 -2.297 -1.214
C -2.647 1.202 -0.922
C -1.511 0.487 -1.284
C -0.313 0.654 -0.591
O 2.472 1.658 -1.063
H -0.391 -1.314 2.819
C 0.871 -0.194 -0.943
C 2.222 0.509 -0.860
C -0.370 -1.552 1.760
C 1.106 -1.446 -0.081

Vibrational wavenumbers, cm⁻¹: 49, 57, 80, 139, 146, 164, 186, 247, 288, 316, 326, 411, 443, 486, 532, 605, 627, 655, 708, 728, 758, 800, 837, 857, 871, 924, 935, 980, 987, 1000, 1007, 1020, 1053, 1086, 1104, 1116, 1152, 1174, 1179, 1189, 1205, 1214, 1227, 1248, 1254, 1306, 1324, 1352, 1376, 1392, 1409, 1484, 1488, 1501, 1512, 1517, 1537, 1633, 1655, 1852, 3011, 3028, 3044, 3065, 3087, 3149, 3152, 3167, 3184, 3194, 3205, 3211
Zero-point energy: 557 kJ/mol
Entropy at 298.15 K (vibrations below 60 cm^-1 counted as 60): 457.4 J/(mol K)
Rotational constants (GHz): 1.192, 0.549, 0.460